# Computed geometry and vibrations of O=C(/C=C/B(O)O)OCOC(F)(F)F, C5H6BF3O5 (isolated molecules, Å, at the energy minimum)

Harmonic vibrations (cm^-1): 22, 26, 32, 55, 91, 103, 124, 159, 193, 248, 281, 350, 406, 445, 485, 497, 521, 546, 561, 609, 620, 657, 676, 723, 746, 834, 864, 893, 934, 1013, 1029, 1032, 1060, 1097, 1165, 1183, 1208, 1249, 1274, 1320, 1339, 1360, 1382, 1445, 1460, 1518, 1687, 1803, 3122, 3141, 3198, 3205, 3862, 3895
Zero-point energy: 82.6 kcal/mol
Entropy at 298.15 K (vibrations below 60 cm^-1 counted as 60): 501.8 J/(mol K)
Rotational constants (GHz): 1.689, 0.228, 0.218

20
O=C(/C=C/B(O)O)OCOC(F)(F)F
O 0.061 1.447 1.178
C 0.012 0.753 0.199
C 1.118 -0.057 -0.356
C 2.320 -0.064 0.233
B 3.512 -0.911 -0.323
O 4.743 -0.933 0.265
O 3.311 -1.656 -1.440
O -1.107 0.618 -0.570
C -2.237 1.315 -0.109
O -2.908 0.581 0.900
C -3.815 -0.313 0.462
F -4.312 -0.937 1.510
F -3.292 -1.216 -0.367
F -4.820 0.276 -0.197
H 0.910 -0.637 -1.244
H 2.424 0.551 1.122
H 4.807 -0.386 1.047
H 4.097 -2.142 -1.697
H -1.947 2.248 0.359
H -2.878 1.462 -0.971